**Bonds broken and formed, calculated (isolated molecules, 298.15 K, bond dissociation enthalpies in kJ/mol, from a machine-learned potential, ±2 kJ/mol)**

N#CC1CCCNC1 + hydrogen bromide (Br) -> BrC1CCCNC1 + hydrogen cyanide (C#N)
Broken: C-C in N#CC1CCCNC1 508.3, Br-H in hydrogen bromide (Br) 364.7
Formed: C-Br in BrC1CCCNC1 306.0, C-H in hydrogen cyanide (C#N) 528.3
ΔH = 873.0 - 834.3 = 38.7 kJ/mol

N#CC1CCCOC1 + ammonia (N) -> NC1CCCOC1 + hydrogen cyanide (C#N)
Broken: C-C in N#CC1CCCOC1 505.9, N-H in ammonia (N) 448.6
Formed: C-N in NC1CCCOC1 367.1, C-H in hydrogen cyanide (C#N) 528.3
ΔH = 954.5 - 895.4 = 59.1 kJ/mol